Calculated bond dissociation enthalpy by substituent (gas phase, 298.15 K, machine-learned potential, ±0.5 kcal/mol):

substituent	molecule	product	bond dissociation enthalpy (kcal/mol)
vinyl	C=CCC(C)C	[CH2]C=C + C[CH]C	73.4
bromo	CC(C)CBr	C[CH]C + [CH2]Br	88.7
aminomethyl	CC(C)CCN	C[CH]C + [CH2]CN	87.3
dimethylamino	CC(C)CN(C)C	C[CH]C + [CH2]N(C)C	79.5
ethyl	CCCC(C)C	[CH2]CC + C[CH]C	87.0
formyl	CC(C)CC=O	C[CH]C + [CH2]C=O	81.2
chloro	CC(C)CCl	C[CH]C + [CH2]Cl	87.5
carbamoyl	CC(C)CC(N)=O	C[CH]C + [CH2]C(N)=O	85.0
nitro	CC(C)C[N+](=O)[O-]	C[CH]C + [CH2][N+](=O)[O-]	89.8
methoxy	COCC(C)C	[CH2]OC + C[CH]C	85.3
hydroxymethyl	CC(C)CCO	C[CH]C + [CH2]CO	87.3
acetoxy	CC(=O)OCC(C)C	[CH2]OC(C)=O + C[CH]C	88.2
ethynyl	C#CCC(C)C	C#C[CH2] + C[CH]C	77.6
carboxy	CC(C)CC(=O)O	C[CH]C + [CH2]C(=O)O	84.7
trifluoromethyl	CC(C)CC(F)(F)F	C[CH]C + [CH2]C(F)(F)F	90.7
methylsulfonyl	CC(C)CS(C)(=O)=O	C[CH]C + [CH2]S(C)(=O)=O	90.7
methoxycarbonyl	COC(=O)CC(C)C	[CH2]C(=O)OC + C[CH]C	84.7
fluoro	CC(C)CF	C[CH]C + [CH2]F	90.4
phenyl	CC(C)Cc1ccccc1	C[CH]C + [CH2]c1ccccc1	76.2
mercapto	CC(C)CS	C[CH]C + [CH2]S	82.0
cyclopropyl	CC(C)CC1CC1	C[CH]C + [CH2]C1CC1	84.7
acetyl	CC(=O)CC(C)C	[CH2]C(C)=O + C[CH]C	82.5
amino	CC(C)CN	C[CH]C + [CH2]N	80.5
methyl	CCC(C)C	[CH2]C + C[CH]C	86.7
isopropyl	CC(C)CC(C)C	C[CH]C + [CH2]C(C)C	87.1
cyano	CC(C)CC#N	C[CH]C + [CH2]C#N	82.6
acetamido	CC(=O)NCC(C)C	[CH2]NC(C)=O + C[CH]C	82.2
benzyl	CC(C)CCc1ccccc1	C[CH]C + [CH2]Cc1ccccc1	88.0
H	isobutane, CC(C)C	[CH3] + C[CH]C	88.2
hydroxy	CC(C)CO	C[CH]C + [CH2]O	85.0
tert-butyl	CC(C)CC(C)(C)C	C[CH]C + [CH2]C(C)(C)C	85.1
methylthio	CSCC(C)C	[CH2]SC + C[CH]C	80.3

substituent,molecule,product,bond dissociation enthalpy (kcal/mol)
vinyl,C=Cc1cccc(CCOC)c1,C=Cc1cc[c]c(CCOC)c1 + [H],112.9
ethyl,CCc1cccc(CCOC)c1,CCc1cc[c]c(CCOC)c1 + [H],112.9
isopropyl,COCCc1cccc(C(C)C)c1,COCCc1[c]ccc(C(C)C)c1 + [H],112.9
aminomethyl,COCCc1cccc(CN)c1,COCCc1[c]ccc(CN)c1 + [H],112.7
carbamoyl,COCCc1cccc(C(N)=O)c1,COCCc1[c]ccc(C(N)=O)c1 + [H],112.6
bromo,COCCc1cccc(Br)c1,COCCc1[c]ccc(Br)c1 + [H],113.1
H,COCCc1ccccc1,COCCc1[c]cccc1 + [H],112.6
formyl,COCCc1cccc(C=O)c1,COCCc1[c]ccc(C=O)c1 + [H],112.6
ethynyl,C#Cc1cccc(CCOC)c1,C#Cc1cc[c]c(CCOC)c1 + [H],112.9
methoxycarbonyl,COCCc1cccc(C(=O)OC)c1,COCCc1[c]ccc(C(=O)OC)c1 + [H],112.9
2-thienyl,COCCc1cccc(-c2cccs2)c1,COCCc1[c]ccc(-c2cccs2)c1 + [H],113.1
amino,COCCc1cccc(N)c1,COCCc1[c]ccc(N)c1 + [H],113.7
tert-butyl,COCCc1cccc(C(C)(C)C)c1,COCCc1[c]ccc(C(C)(C)C)c1 + [H],112.7